# Conformers, calculated (gas phase, atoms numbered as in the SMILES, hydrogens last, ±0.004 eV)

## C=C/C=C/C=C/S

conformer: shape, ΔE (eV)
1: C1-C2-C3-C4 180°; C3-C4-C5-C6 180°; C5-C6-S7-H15 0°, 0.000
2: C1-C2-C3-C4 180°; C3-C4-C5-C6 -180°; C5-C6-S7-H15 180°, 0.013
3: C1-C2-C3-C4 -28°; C3-C4-C5-C6 179°; C5-C6-S7-H15 -1°, 0.136
4: C1-C2-C3-C4 -29°; C3-C4-C5-C6 179°; C5-C6-S7-H15 179°, 0.149
5: C1-C2-C3-C4 -31°; C3-C4-C5-C6 -31°; C5-C6-S7-H15 -4°, 0.264

## C=C/C=C/C=C\S(C)(=O)=O

1: C1-C2-C3-C4 -180°; C3-C4-C5-C6 177°; C5-C6-S7-C8 -86°, 0.000
2: C1-C2-C3-C4 180°; C3-C4-C5-C6 180°; C5-C6-S7-C8 180°, 0.084
3: C1-C2-C3-C4 -24°; C3-C4-C5-C6 179°; C5-C6-S7-C8 -83°, 0.125

## C=C/C=C/C=C/SC

1: C1-C2-C3-C4 180°; C3-C4-C5-C6 -180°; C5-C6-S7-C8 179°, 0.000
2: C1-C2-C3-C4 180°; C3-C4-C5-C6 -27°; C5-C6-S7-C8 148°, 0.113
3: C1-C2-C3-C4 28°; C3-C4-C5-C6 -179°; C5-C6-S7-C8 -176°, 0.135
4: C1-C2-C3-C4 -30°; C3-C4-C5-C6 -29°; C5-C6-S7-C8 149°, 0.240
5: C1-C2-C3-C4 -30°; C3-C4-C5-C6 29°; C5-C6-S7-C8 -147°, 0.263

## C=C/C=C\C=C/SC

1: C1-C2-C3-C4 179°; C3-C4-C5-C6 173°; C5-C6-S7-C8 160°, 0.000
2: C1-C2-C3-C4 180°; C3-C4-C5-C6 180°; C5-C6-S7-C8 180°, 0.002
3: C1-C2-C3-C4 37°; C3-C4-C5-C6 -169°; C5-C6-S7-C8 -159°, 0.122

## C=C/C=C/C=C/c1ccc(Cl)cc1

1: C1-C2-C3-C4 180°; C3-C4-C5-C6 180°; C5-C6-C7-C8 -179°, 0.000
2: C1-C2-C3-C4 -25°; C3-C4-C5-C6 179°; C5-C6-C7-C8 -4°, 0.136
3: C1-C2-C3-C4 180°; C3-C4-C5-C6 -26°; C5-C6-C7-C8 169°, 0.143
4: C1-C2-C3-C4 -31°; C3-C4-C5-C6 -29°; C5-C6-C7-C8 -12°, 0.274

## C=C/C=C\C=C/c1ccc(Cl)cc1

1: C1-C2-C3-C4 180°; C3-C4-C5-C6 172°; C5-C6-C7-C8 143°, 0.000
2: C1-C2-C3-C4 -37°; C3-C4-C5-C6 169°; C5-C6-C7-C8 -35°, 0.107
3: C1-C2-C3-C4 -174°; C3-C4-C5-C6 50°; C5-C6-C7-C8 -146°, 0.124
4: C1-C2-C3-C4 -45°; C3-C4-C5-C6 179°; C5-C6-C7-C8 47°, 0.168